Enthalpies of isomers of C11H16ClNO2Si (computed, isolated molecules, 298.15 K, machine-learned potential, ±3 kJ/mol)

| isomer | ΔH relative to the lowest isomer listed (kJ/mol) |
| --- | --- |
| C[Si](C)(C)C(=O)c1ccncc1C[C@H](O)Cl | 87 |
| C[Si](C)(C)[C@H](Nc1ccc(Cl)cc1)C(=O)O | 0 |
| C[Si](C)(C)[C@H](Cl)Cc1ccc([N+](=O)[O-])cc1 | 289 |
| COC(=O)c1cc(C)nc(Cl)c1[Si](C)(C)C | 34 |